Enthalpies of isomers, computed (isolated molecules, 298.15 K):

C5H8O4S (±0.02 eV):

isomer	ΔH relative to the lowest isomer listed (eV)
O=C(O)CCC(=O)OCS	0.000
O=C(O)CCSC(=O)CO	0.307
CSCC(=O)OCC(=O)O	0.310
CC(=O)OCC(=O)OCS	0.499
O=C(O)CCC(=S)OCO	0.612
COC(=O)COC(=O)CS	0.695
CC(=O)OCSC(=O)CO	0.818
O=C(O)CCOC(=S)CO	0.852
COCC(=O)SCC(=O)O	0.908
CC(=O)OCC(=S)OCO	1.052
COC(=O)COC(=S)CO	1.439
CSCC(=O)OOC(C)=O	2.859

C8H11F3O2 (±0.01 eV):

isomer	ΔH relative to the lowest isomer listed (eV)
O[C@@H]([C@@H]1OC[C@@H]2CC[C@@H]21)C(F)(F)F	0.000
O[C@@H]([C@@H]1OC[C@H]2CC[C@H]21)C(F)(F)F	0.003
O[C@@H]([C@H]1OC[C@@H]2CC[C@@H]21)C(F)(F)F	0.052
O[C@@H]([C@@H]1OC[C@@H]2CC[C@H]21)C(F)(F)F	0.966

C9H15NO (±0.009 eV):

isomer	ΔH relative to the lowest isomer listed (eV)
CC(C)[C@@H]1CCC[C@@H](C#N)O1	0.000
CC(C)[C@@H]1CCC[C@H](C#N)O1	0.025

C9H11NO2S (±0.02 eV):

isomer	ΔH relative to the lowest isomer listed (eV)
CSC[C@@H](C(=O)O)c1ccncc1	0.000
N[C@@H](S)C(=O)OCc1ccccc1	0.201
COc1ccc(C(N)=O)cc1SC	0.223
CO[C@@](O)(CC#N)Cc1cccs1	0.930
CS(=O)(=O)/C=C/c1ccc(N)cc1	0.938
COC[C@@H]1C(=O)N[C@H]1c1cccs1	1.352

C8H16N2O (±0.009 eV):

isomer	ΔH relative to the lowest isomer listed (eV)
NC[C@@H]1CCC(=O)[C@H](CN)C1	0.000
NC[C@@H]1CCC(=O)[C@@H](CN)C1	0.079

C14H14BrFN4O (±0.013 eV):

isomer	ΔH relative to the lowest isomer listed (eV)
N#CNC(=O)N1CC[C@@H]1C/C=C/c1ccc(F)c(Br)c1N	0.000
N#CNC(=O)N1CC[C@@H]1C/C=C\c1ccc(F)c(Br)c1N	0.073

C3H8OS3 (±0.014 eV):

isomer	ΔH relative to the lowest isomer listed (eV)
CSCSSCO	0.000
OCCSSCS	0.078
CSSC[S@@](C)=O	0.565

C5H7Cl (±0.007 eV):

isomer	ΔH relative to the lowest isomer listed (eV)
C=C/C=C(/C)Cl	0.000
C=C/C=C(\C)Cl	0.050